Computed proton affinities (isolated molecules, 298.15 K, ±0.5 kcal/mol):

**CC(=O)Oc1ncccc1C(C)(C)C**

ion formed: atom | proton affinity (kcal/mol)
CC(=O)Oc1[nH+]cccc1C(C)(C)C: N | 228.8

**CN(C)C1CC(=O)N(N)C1**

C[NH+](C)C1CC(=O)N(N)C1: N | 221.8
CN(C)C1CC(=[OH+])N(N)C1: O | 218.9
CN(C)C1CC(=O)N([NH3+])C1: N | 208.8

**C#Cc1cc(C#N)no1**

C#Cc1cc(C#N)[nH+]o1: N | 189.1
C#Cc1cc(C#[NH+])no1: N | 181.3

**O=[N+]([O-])c1nc(C(F)(F)F)co1**

O=[N+]([O-])c1[nH+]c(C(F)(F)F)co1: N | 184.2